Bonds broken and formed (calculated, gas phase, 298.15 K, bond dissociation enthalpies in kcal/mol, ±0.5 kcal/mol)

OCCC(CO)CO + methane (C) -> CC(CO)C(CO)CO + hydrogen ([H][H]); broken C-H in OCCC(CO)CO 98.8, C-H in methane (C) 104.7; formed C-C in CC(CO)C(CO)CO 88.0, H-H in hydrogen ([H][H]) 104.1; ΔH 203.5 - 192.1 = 11.4 kcal/mol

O=C([SiH3])C(=O)B(O)O + ammonia (N) -> N[SiH3] + O=CC(=O)B(O)O; broken Si-C in O=C([SiH3])C(=O)B(O)O 64.2, N-H in ammonia (N) 107.2; formed Si-N in N[SiH3] 103.2, C-H in O=CC(=O)B(O)O 81.0; ΔH 171.4 - 184.2 = -12.8 kcal/mol